Bond strengths of Cc1cc(C(N)=O)no1, calculated (isolated molecules, 298.15 K, machine-learned potential, ±0.5 kcal/mol):

{"bond": "C-H", "radicals_formed": "[CH2]c1cc(C(N)=O)no1 + hydrogen atom ([H])", "bond_dissociation_enthalpy_kcal_per_mol": 90.4}
{"bond": "C-N", "radicals_formed": "Cc1cc([C]=O)no1 + amino radical ([NH2])", "bond_dissociation_enthalpy_kcal_per_mol": 103.7}
{"bond": "C-C", "radicals_formed": "Cc1c[c]no1 + N[C]=O", "bond_dissociation_enthalpy_kcal_per_mol": 106.3}
{"bond": "C-C", "radicals_formed": "methyl radical ([CH3]) + NC(=O)c1c[c]on1", "bond_dissociation_enthalpy_kcal_per_mol": 113.8}
{"bond": "N-H", "radicals_formed": "Cc1cc(C([NH])=O)no1 + hydrogen atom ([H])", "bond_dissociation_enthalpy_kcal_per_mol": 116.2}
{"bond": "C-H", "radicals_formed": "Cc1[c]c(C(N)=O)no1 + hydrogen atom ([H])", "bond_dissociation_enthalpy_kcal_per_mol": 123.0}